**Conformers, computed (gas phase, atoms numbered as in the SMILES, hydrogens last, machine-learned potential, ±0.4 kJ/mol)**

**C(=N/c1ccccn1)/[C@H]1CC[C@H]2CCC[C@@H]2C1**

conformer: shape | ΔE (kJ/mol)
- 1: C1-N2-C3-C4 -122°; N2-C1-C9-C10 133°; C1 on C9 axial; C13 on C12 equatorial; C15 on C16 equatorial | 0.0
- 2: C1-N2-C3-C4 123°; N2-C1-C9-C10 103°; C1 on C9 axial; C13 on C12 equatorial; C15 on C16 equatorial | 0.5
- 3: C1-N2-C3-C4 -128°; N2-C1-C9-C10 62°; C1 on C9 axial; C13 on C12 equatorial; C15 on C16 equatorial | 1.4
- 4: C1-N2-C3-C4 112°; N2-C1-C9-C10 138°; C1 on C9 axial; C13 on C12 equatorial; C15 on C16 equatorial | 3.2

**C(=N/c1ccccn1)/[C@H]1CC[C@@H]2CCC[C@H]2C1**

- 1: C1-N2-C3-C4 -126°; N2-C1-C9-C10 130°; C1 on C9 equatorial; C13 on C12 equatorial; C15 on C16 equatorial | 0.0
- 2: C1-N2-C3-C4 129°; N2-C1-C9-C10 107°; C1 on C9 equatorial; C13 on C12 equatorial; C15 on C16 equatorial | 0.2
- 3: C1-N2-C3-C4 125°; N2-C1-C9-C10 107°; C1 on C9 equatorial; C13 on C12 equatorial; C15 on C16 equatorial | 0.2

**C(=N/c1ccccn1)/[C@H]1CC[C@@H]2CCC[C@@H]2C1**

- 1: C1-N2-C3-C4 -126°; N2-C1-C9-C10 131°; C1 on C9 equatorial; C13 on C12 equatorial; C15 on C16 axial | 0.0
- 2: C1-N2-C3-C4 -124°; N2-C1-C9-C10 134°; C1 on C9 axial; C13 on C12 axial; C15 on C16 equatorial | 9.7
- 3: C1-N2-C3-C4 -126°; N2-C1-C9-C10 63°; C1 on C9 axial; C13 on C12 axial; C15 on C16 equatorial | 11.4
- 4: C1-N2-C3-C4 114°; N2-C1-C9-C10 144°; C1 on C9 axial; C13 on C12 axial; C15 on C16 equatorial | 12.9